Electron affinities of radicals (calculated, isolated molecules, 298.15 K, from a machine-learned potential, ±0.02 eV)

radical: anion | electron affinity (eV)
[NH]CN1CCN(Cl)CC1: [NH-]CN1CCN(Cl)CC1 | 1.317
COCCC[CH]C#N: COCCC[CH-]C#N | 1.471
[CH2]C(=O)CCOOC: [CH2-]C(=O)CCOOC | 2.036
COOC[CH]C(C)=O: COOC[CH-]C(C)=O | 2.041
[O]OC=CCl: [O-]OC=CCl | 2.168
[CH2]S(=O)C1CC(=O)NC1=O: [CH2-]S(=O)C1CC(=O)NC1=O | 2.364
NCCOC(=O)[C](O)C(=O)O: NCCOC(=O)[C-](O)C(=O)O | 2.462
[CH2]C(=O)Oc1cc2cccc(CC)c2[nH]1: [CH2-]C(=O)Oc1cc2cccc(CC)c2[nH]1 | 2.635
CS(=O)C1[CH]C(=O)NC1=O: CS(=O)C1[CH-]C(=O)NC1=O | 2.737
CCc1cccc2c1[N]C(OC(C)=O)=C2: CCc1cccc2cc(OC(C)=O)[n-]c12 | 2.803
CS(=O)[C]1CC(=O)NC1=O: CS(=O)[C-]1CC(=O)NC1=O | 2.891
[C]#CC1CCCC(Cl)N1: [C-]#CC1CCCC(Cl)N1 | 3.277
NCCOC(=O)C(O)C([O])=O: NCCOC(=O)C(O)C(=O)[O-] | 4.435
CS(=O)C1CC(=O)[N]C1=O: CS(=O)C1CC(=O)[N-]C1=O | 4.564